## Enthalpies of homolysis of Oc1ccsc1 (computed, gas phase, 298.15 K, machine-learned potential, ±0.018 eV)

bond	radicals formed	enthalpy of homolysis (eV)
C-H	Oc1[c]scc1 + [H] (hydrogen atom)	5.155
C-H	Oc1c[c]sc1 + [H] (hydrogen atom)	5.107
C-H	Oc1[c]csc1 + [H] (hydrogen atom)	5.034
C-O	[OH] (hydroxyl radical) + [c]1ccsc1	4.813
O-H	[O]c1ccsc1 + [H] (hydrogen atom)	3.582